# Bonds broken and formed, calculated (gas phase, 298.15 K, bond dissociation enthalpies in kJ/mol, ±2 kJ/mol)

Fc1ncco1 + OO → Oc1cnc(F)o1 + O: ΔH -269.8 kJ/mol
  broken: C-H in Fc1ncco1 511.8, O-O in OO 209.5
  formed: C-O in Oc1cnc(F)o1 494.7, H-O in O 496.4

O=CCOC(=O)C(O)O + ClCl → O=CCOC(=O)C(O)(O)Cl + Cl: ΔH -129.5 kJ/mol
  broken: C-H in O=CCOC(=O)C(O)O 342.4, Cl-Cl in ClCl 242.0
  formed: C-Cl in O=CCOC(=O)C(O)(O)Cl 282.8, H-Cl in Cl 431.1

NC1(NO)CCCCS1 + CCl → C + NC1(NO)CC(Cl)CCS1: ΔH -36.4 kJ/mol
  broken: H-C in NC1(NO)CCCCS1 409.6, C-Cl in CCl 349.7
  formed: H-C in C 438.0, C-Cl in NC1(NO)CC(Cl)CCS1 357.7